# Enthalpies of isomers, calculated (isolated molecules, 298.15 K)

## C11H16N2 (±1 kJ/mol)

isomer	relative enthalpy (kJ/mol)
CC(C)/C=N/Cc1ccc(N)cc1	0
CC(C)/C=N\Cc1ccc(N)cc1	12

## C5H8ClN3S (±0.8 kJ/mol)

isomer	relative enthalpy (kJ/mol)
N#C[C@@]1(S)CCN[C@@H](Cl)N1	0
N#C[C@@]1(S)CCN[C@H](Cl)N1	2

## C12H16BrNO2S (±1.1 kJ/mol)

isomer	relative enthalpy (kJ/mol)
O=S(=O)(N[C@@H]1CCC[C@@H](Br)C1)c1ccccc1	0
O=S(=O)(N[C@@H]1CCC[C@H](Br)C1)c1ccccc1	3

## C15H15NSi (±3 kJ/mol)

isomer	relative enthalpy (kJ/mol)
N#Cc1ccc(C[SiH2]Cc2ccccc2)cc1	0
N#Cc1ccc([SiH2]CCc2ccccc2)cc1	19

## C5H8ClFO (±0.8 kJ/mol)

isomer	relative enthalpy (kJ/mol)
FC/C=C/OCCCl	0
FC/C=C\OCCCl	8

## C10H8N2O3 (±3 kJ/mol)

isomer	relative enthalpy (kJ/mol)
O=C(O)Cc1cc(-c2ccncc2)no1	0
NC(=O)c1cc(Oc2ccccc2)on1	35
CC(=O)Oc1cc(-c2ccncc2)on1	47
CC(=O)c1cc2cccc([N+](=O)[O-])c2[nH]1	119
N#Cc1ccc(/C=C\OC[N+](=O)[O-])cc1	283
O=[N+]([O-])c1cc(Cc2ccccc2)no1	341